Conformers of O=S(=O)(c1nnsc1O)[C@H](CNC1CCCCC1)C(F)(F)F (calculated, gas phase, atoms numbered as in the SMILES, hydrogens last, machine-learned potential, ±0.1 kcal/mol)

conformer,shape,ΔE (kcal/mol)
1,O1-S2-C4-N5 -177°; S7-C8-O9-H23 177°; O1-S2-C10-C11 74°; S2-C10-C11-N12 -52°; C10-C11-N12-C13 -169°; N12 on C13 axial; hydrogen bond O9-H···O1 1.81 Å,0.00
2,O1-S2-C4-N5 174°; S7-C8-O9-H23 -178°; O1-S2-C10-C11 168°; S2-C10-C11-N12 141°; C10-C11-N12-C13 169°; N12 on C13 equatorial; hydrogen bond O9-H···O1 1.80 Å,0.29
3,O1-S2-C4-N5 -53°; S7-C8-O9-H23 -178°; O1-S2-C10-C11 -47°; S2-C10-C11-N12 149°; C10-C11-N12-C13 -87°; N12 on C13 equatorial; hydrogen bond O9-H···O3 1.83 Å,0.46
4,O1-S2-C4-N5 165°; S7-C8-O9-H23 -172°; O1-S2-C10-C11 -68°; S2-C10-C11-N12 81°; C10-C11-N12-C13 177°; N12 on C13 equatorial; hydrogen bond O9-H···O1 1.81 Å; hydrogen bond N12-H···O1 2.23 Å,1.18
5,O1-S2-C4-N5 -174°; S7-C8-O9-H23 179°; O1-S2-C10-C11 44°; S2-C10-C11-N12 -68°; C10-C11-N12-C13 -92°; N12 on C13 equatorial; hydrogen bond O9-H···O1 1.82 Å; hydrogen bond N12-H···O1 2.18 Å,1.80